Conformers (computed, gas phase, atoms numbered as in the SMILES, hydrogens last, ±0.1 kcal/mol):

C[Si](C)(C)[C@@H]1C[C@H](C(F)(F)F)[C@H](SC2CCOCC2)[C@@H]1NN:

| conformer | shape | energy above the lowest (kcal/mol) |
| --- | --- | --- |
| 1 | C1-Si2-C5-C6 -167°; C6-C7-C8-F9 64°; C7-C12-S13-C14 95°; C12-S13-C14-C15 -159°; C12-C20-N21-N22 59°; S13 on C14 axial | 0.00 |
| 2 | C1-Si2-C5-C6 -56°; C6-C7-C8-F9 64°; C7-C12-S13-C14 93°; C12-S13-C14-C15 -160°; C12-C20-N21-N22 62°; S13 on C14 equatorial | 2.24 |
| 3 | C1-Si2-C5-C6 -67°; C6-C7-C8-F9 175°; C7-C12-S13-C14 87°; C12-S13-C14-C15 -162°; C12-C20-N21-N22 -49°; S13 on C14 equatorial | 2.46 |
| 4 | C1-Si2-C5-C6 65°; C6-C7-C8-F9 72°; C7-C12-S13-C14 171°; C12-S13-C14-C15 -60°; C12-C20-N21-N22 71°; S13 on C14 equatorial | 2.76 |
| 5 | C1-Si2-C5-C6 -175°; C6-C7-C8-F9 76°; C7-C12-S13-C14 120°; C12-S13-C14-C15 -164°; C12-C20-N21-N22 160°; S13 on C14 equatorial | 3.53 |

C[Si](C)(C)[C@@H]1C[C@@H](CN[C@@H]2CCCS2)[C@H](/C=N\O)C1:

| conformer | shape | energy above the lowest (kcal/mol) |
| --- | --- | --- |
| 1 | C1-Si2-C5-C6 64°; C6-C7-C8-N9 -179°; C7-C8-N9-C10 -179°; C8-N9-C10-C11 -87°; C7-C15-C16-N17 110°; hydrogen bond N9-H···O18 2.11 Å | 0.00 |
| 2 | C1-Si2-C5-C6 64°; C6-C7-C8-N9 -67°; C7-C8-N9-C10 175°; C8-N9-C10-C11 -178°; C7-C15-C16-N17 101° | 0.08 |
| 3 | C1-Si2-C5-C6 -63°; C6-C7-C8-N9 175°; C7-C8-N9-C10 85°; C8-N9-C10-C11 -99°; C7-C15-C16-N17 -57° | 2.09 |
| 4 | C1-Si2-C5-C6 -59°; C6-C7-C8-N9 176°; C7-C8-N9-C10 169°; C8-N9-C10-C11 65°; C7-C15-C16-N17 155° | 2.23 |
| 5 | C1-Si2-C5-C6 57°; C6-C7-C8-N9 -55°; C7-C8-N9-C10 -82°; C8-N9-C10-C11 -162°; C7-C15-C16-N17 102° | 2.29 |

C[Si](C)(C)[C@@H]1C[C@@H](CN[C@H]2CCCS2)[C@@H](/C=N\O)C1:

| conformer | shape | energy above the lowest (kcal/mol) |
| --- | --- | --- |
| 1 | C1-Si2-C5-C6 -66°; C6-C7-C8-N9 -180°; C7-C8-N9-C10 68°; C8-N9-C10-C11 166°; C7-C15-C16-N17 -104°; hydrogen bond N9-H···O18 2.18 Å | 0.00 |
| 2 | C1-Si2-C5-C6 -176°; C6-C7-C8-N9 -62°; C7-C8-N9-C10 174°; C8-N9-C10-C11 177°; C7-C15-C16-N17 -78° | 2.75 |
| 3 | C1-Si2-C5-C6 175°; C6-C7-C8-N9 -58°; C7-C8-N9-C10 -79°; C8-N9-C10-C11 103°; C7-C15-C16-N17 -99° | 3.23 |
| 4 | C1-Si2-C5-C6 -57°; C6-C7-C8-N9 -62°; C7-C8-N9-C10 178°; C8-N9-C10-C11 172°; C7-C15-C16-N17 -79° | 4.11 |
| 5 | C1-Si2-C5-C6 63°; C6-C7-C8-N9 -64°; C7-C8-N9-C10 177°; C8-N9-C10-C11 64°; C7-C15-C16-N17 -79° | 4.20 |